Vibrations (calculated, gas phase, harmonic):

C/C=N/CBr, C3H6BrN:

Vibrational wavenumbers, cm⁻¹: 67, 153, 199, 306, 338, 543, 661, 878, 909, 962, 1092, 1096, 1161, 1222, 1281, 1387, 1420, 1481, 1488, 1500, 1720, 3010, 3043, 3048, 3107, 3160, 3161
Zero-point energy: 54.9 kcal/mol
Entropy at 298.15 K (vibrations below 60 cm^-1 counted as 60): 340.0 J/(mol K)
Rotational constants (GHz): 12.776, 1.156, 1.106

CC(=O)N[C@@]1(C#CO)CC[C@H](N(C)c2ccc(N)cc2)CO1, C16H21N3O3:

Vibrational wavenumbers, cm⁻¹: 37, 45, 63, 71, 76, 82, 92, 111, 132, 177, 191, 206, 218, 231, 241, 276, 302, 316, 332, 360, 373, 381, 390, 400, 425, 427, 442, 453, 473, 481, 495, 514, 534, 564, 578, 637, 638, 650, 676, 696, 746, 771, 791, 812, 819, 836, 848, 864, 891, 923, 933, 954, 965, 976, 1011, 1013, 1033, 1042, 1058, 1087, 1097, 1098, 1115, 1137, 1142, 1144, 1158, 1165, 1191, 1210, 1220, 1251, 1272, 1279, 1290, 1303, 1314, 1338, 1349, 1353, 1364, 1384, 1401, 1404, 1410, 1424, 1458, 1465, 1480, 1492, 1495, 1496, 1500, 1520, 1527, 1535, 1553, 1638, 1651, 1666, 1746, 2345, 2973, 3027, 3057, 3061, 3069, 3071, 3078, 3110, 3117, 3121, 3134, 3137, 3156, 3171, 3172, 3201, 3206, 3282, 3524, 3618, 3644
Zero-point energy: 225.1 kcal/mol
Entropy at 298.15 K (vibrations below 60 cm^-1 counted as 60): 621.5 J/(mol K)
Rotational constants (GHz): 0.425, 0.239, 0.179

FCCSCC(F)F, C4H7F3S:

Vibrational wavenumbers, cm⁻¹: 41, 65, 104, 147, 210, 254, 290, 387, 457, 465, 568, 684, 789, 818, 880, 975, 1021, 1058, 1095, 1105, 1156, 1229, 1239, 1266, 1282, 1333, 1388, 1424, 1431, 1454, 1464, 1512, 3055, 3070, 3085, 3110, 3115, 3140, 3156
Zero-point energy: 70.5 kcal/mol
Entropy at 298.15 K (vibrations below 60 cm^-1 counted as 60): 397.1 J/(mol K)
Rotational constants (GHz): 2.564, 0.957, 0.865